# Electron affinities of radicals, calculated (gas phase, 298.15 K, ±0.6 kcal/mol)

| radical | anion | electron affinity (kcal/mol) |
| --- | --- | --- |
| [CH2]C(=O)OC1C=CCCC1 | [CH2-]C(=O)OC1C=CCCC1 | 41.6 |
| [CH2]C(=O)OC1CCC=CC1c1ccco1 | [CH2-]C(=O)OC1CCC=CC1c1ccco1 | 45.3 |
| [CH2]C(=O)OC1C=CCCC1C1CO1 | [CH2-]C(=O)OC1C=CCCC1C1CO1 | 48.5 |